## Calculated enthalpies of isomers of C14H9FN2O5S (gas phase, 298.15 K, machine-learned potential, ±0.3 kcal/mol)

isomer: enthalpy above the lowest of these (kcal/mol)
COC(=O)C(=O)c1c(/C=N\c2ccsc2F)cccc1[N+](=O)[O-]: 4.1
COC(=O)C(=O)c1c(/C=N/c2ccsc2F)cccc1[N+](=O)[O-]: 0.0